Enthalpies of isomers (calculated, gas phase, 298.15 K)

C12H12O3 (±0.03 eV)

isomer: ΔH relative to the lowest isomer listed (eV)
COC(=O)/C=C/c1cccc(C(C)=O)c1: 0.000
O=C/C=C/C(=O)OCCc1ccccc1: 0.449

C13H18O2 (±0.03 eV)

CC(C)(C)Cc1cccc(CC(=O)O)c1: 0.000
CC(=O)COc1cccc(C(C)(C)C)c1: 1.184
CC(=O)c1cccc(OCC(C)(C)C)c1: 0.936

C16H13N (±0.03 eV)

Cc1ccc2ccc(-c3ccccc3)nc2c1: 0.016
1-(4-aminophenyl)naphthalene (Nc1ccc(-c2cccc3ccccc23)cc1): 0.000
N#Cc1ccc(-c2ccc(C3CC3)cc2)cc1: 1.363
Cc1cccc(/C=C/c2ccc(C#N)cc2)c1: 0.912
CC#C/C=C\c1cccc(-c2ccncc2)c1: 2.475
C/C(=C/c1ccc(C#N)cc1)c1ccccc1: 1.009
C=C(C)c1ccc(-c2ccc(C#N)cc2)cc1: 0.957
N#C/C=C/c1cccc(Cc2ccccc2)c1: 1.097

C4H5N3O (±0.016 eV)

Nc1cc(O)ncn1: 0.000
CC(=O)n1nccn1: 1.534

C14H12OS (±0.011 eV)

S/C=C/c1cccc(Oc2ccccc2)c1: 0.000
S/C=C\c1cccc(Oc2ccccc2)c1: 0.017

C6H12O3S (±0.009 eV)

C/C(=C\S(C)(=O)=O)CCO: 0.078
C/C(=C/S(C)(=O)=O)CCO: 0.000

C6H7N3O (±0.009 eV)

Cc1cnncc1/C=N/O: 0.000
Cc1cnncc1/C=N\O: 0.117

C7H5NO3 (±0.009 eV)

C#C[C@@H]1C(=O)NC(=O)[C@H]1C=O: 0.000
C#C[C@@H]1C(=O)NC(=O)[C@@H]1C=O: 0.145